Effects of one substituent (calculated, gas phase, 298.15 K, from a machine-learned potential, ±0.6 kcal/mol):

Bond dissociation enthalpy:

{"substituent": "phenoxy", "molecule": "O=C(O)C(Cc1cccs1)Oc1ccccc1", "product": "O=[C]C(Cc1cccs1)Oc1ccccc1 + [OH]", "bond_dissociation_enthalpy_kcal_per_mol": 108.5}
{"substituent": "ethyl", "molecule": "CCC(Cc1cccs1)C(=O)O", "product": "CCC([C]=O)Cc1cccs1 + [OH]", "bond_dissociation_enthalpy_kcal_per_mol": 109.0}
{"substituent": "4-methoxyphenyl", "molecule": "COc1ccc(C(Cc2cccs2)C(=O)O)cc1", "product": "COc1ccc(C([C]=O)Cc2cccs2)cc1 + [OH]", "bond_dissociation_enthalpy_kcal_per_mol": 109.1}
{"substituent": "chloromethyl", "molecule": "O=C(O)C(CCl)Cc1cccs1", "product": "O=[C]C(CCl)Cc1cccs1 + [OH]", "bond_dissociation_enthalpy_kcal_per_mol": 109.3}
{"substituent": "mercapto", "molecule": "O=C(O)C(S)Cc1cccs1", "product": "O=[C]C(S)Cc1cccs1 + [OH]", "bond_dissociation_enthalpy_kcal_per_mol": 109.4}
{"substituent": "H", "molecule": "O=C(O)CCc1cccs1", "product": "O=[C]CCc1cccs1 + [OH]", "bond_dissociation_enthalpy_kcal_per_mol": 109.6}
{"substituent": "trifluoromethyl", "molecule": "O=C(O)C(Cc1cccs1)C(F)(F)F", "product": "O=[C]C(Cc1cccs1)C(F)(F)F + [OH]", "bond_dissociation_enthalpy_kcal_per_mol": 110.3}

{"substituent": "methoxy", "molecule": "COCC(=O)Cc1ccccc1", "product": "COCC(=O)[CH]c1ccccc1 + [H]", "bond_dissociation_enthalpy_kcal_per_mol": 83.7}
{"substituent": "amino", "molecule": "NCC(=O)Cc1ccccc1", "product": "NCC(=O)[CH]c1ccccc1 + [H]", "bond_dissociation_enthalpy_kcal_per_mol": 83.8}
{"substituent": "hydroxymethyl", "molecule": "O=C(CCO)Cc1ccccc1", "product": "O=C([CH]c1ccccc1)CCO + [H]", "bond_dissociation_enthalpy_kcal_per_mol": 83.8}
{"substituent": "H", "molecule": "(2-oxopropyl)benzene (CC(=O)Cc1ccccc1)", "product": "CC(=O)[CH]c1ccccc1 + [H]", "bond_dissociation_enthalpy_kcal_per_mol": 83.8}
{"substituent": "mercapto", "molecule": "O=C(CS)Cc1ccccc1", "product": "O=C([CH]c1ccccc1)CS + [H]", "bond_dissociation_enthalpy_kcal_per_mol": 83.8}
{"substituent": "vinyl", "molecule": "C=CCC(=O)Cc1ccccc1", "product": "C=CCC(=O)[CH]c1ccccc1 + [H]", "bond_dissociation_enthalpy_kcal_per_mol": 83.8}
{"substituent": "chloro", "molecule": "O=C(CCl)Cc1ccccc1", "product": "O=C([CH]c1ccccc1)CCl + [H]", "bond_dissociation_enthalpy_kcal_per_mol": 83.8}
{"substituent": "acetyl", "molecule": "CC(=O)CC(=O)Cc1ccccc1", "product": "CC(=O)CC(=O)[CH]c1ccccc1 + [H]", "bond_dissociation_enthalpy_kcal_per_mol": 83.9}
{"substituent": "bromo", "molecule": "O=C(CBr)Cc1ccccc1", "product": "O=C([CH]c1ccccc1)CBr + [H]", "bond_dissociation_enthalpy_kcal_per_mol": 83.9}
{"substituent": "ethynyl", "molecule": "C#CCC(=O)Cc1ccccc1", "product": "C#CCC(=O)[CH]c1ccccc1 + [H]", "bond_dissociation_enthalpy_kcal_per_mol": 84.0}
{"substituent": "isopropyl", "molecule": "CC(C)CC(=O)Cc1ccccc1", "product": "CC(C)CC(=O)[CH]c1ccccc1 + [H]", "bond_dissociation_enthalpy_kcal_per_mol": 84.4}
{"substituent": "phenyl", "molecule": "O=C(Cc1ccccc1)Cc1ccccc1", "product": "O=C([CH]c1ccccc1)Cc1ccccc1 + [H]", "bond_dissociation_enthalpy_kcal_per_mol": 84.5}

Proton affinity:

{"substituent": "nitro", "molecule": "O=[N+]([O-])c1cccc(OCO)c1", "product": "O=[N+]([O-])c1cccc([OH+]CO)c1", "proton_affinity_kcal_per_mol": 178.1}
{"substituent": "bromo", "molecule": "OCOc1cccc(Br)c1", "product": "OC[OH+]c1cccc(Br)c1", "proton_affinity_kcal_per_mol": 183.7}
{"substituent": "acetyl", "molecule": "CC(=O)c1cccc(OCO)c1", "product": "CC(=O)c1cccc([OH+]CO)c1", "proton_affinity_kcal_per_mol": 187.6}
{"substituent": "phenyl", "molecule": "OCOc1cccc(-c2ccccc2)c1", "product": "OC[OH+]c1cccc(-c2ccccc2)c1", "proton_affinity_kcal_per_mol": 189.3}
{"substituent": "ethyl", "molecule": "CCc1cccc(OCO)c1", "product": "CCc1cccc([OH+]CO)c1", "proton_affinity_kcal_per_mol": 189.7}
{"substituent": "vinyl", "molecule": "C=Cc1cccc(OCO)c1", "product": "C=Cc1cccc([OH+]CO)c1", "proton_affinity_kcal_per_mol": 190.0}
{"substituent": "tert-butyl", "molecule": "CC(C)(C)c1cccc(OCO)c1", "product": "CC(C)(C)c1cccc([OH+]CO)c1", "proton_affinity_kcal_per_mol": 190.5}
{"substituent": "methyl", "molecule": "Cc1cccc(OCO)c1", "product": "Cc1cccc([OH+]CO)c1", "proton_affinity_kcal_per_mol": 190.7}
{"substituent": "methoxy", "molecule": "COc1cccc(OCO)c1", "product": "COc1cccc([OH+]CO)c1", "proton_affinity_kcal_per_mol": 191.7}
{"substituent": "hydroxymethyl", "molecule": "OCOc1cccc(CO)c1", "product": "OC[OH+]c1cccc(CO)c1", "proton_affinity_kcal_per_mol": 192.3}
{"substituent": "aminomethyl", "molecule": "NCc1cccc(OCO)c1", "product": "NCc1cccc([OH+]CO)c1", "proton_affinity_kcal_per_mol": 193.4}
{"substituent": "acetamido", "molecule": "CC(=O)Nc1cccc(OCO)c1", "product": "CC(=O)Nc1cccc([OH+]CO)c1", "proton_affinity_kcal_per_mol": 193.6}